# Conformers, calculated (isolated molecules, atoms numbered as in the SMILES, hydrogens last, from a machine-learned potential, ±0.4 kJ/mol)

## CC(C)(C)CNC(=O)NCF

conformer,shape,ΔE (kJ/mol)
1,C1-C2-C5-N6 59°; C2-C5-N6-C7 -96°; C5-N6-C7-O8 -6°; N6-C7-N9-C10 3°; C7-N9-C10-F11 -71°,0.0
2,C1-C2-C5-N6 179°; C2-C5-N6-C7 -98°; C5-N6-C7-O8 -5°; N6-C7-N9-C10 165°; C7-N9-C10-F11 -82°,0.2
3,C1-C2-C5-N6 180°; C2-C5-N6-C7 104°; C5-N6-C7-O8 -3°; N6-C7-N9-C10 165°; C7-N9-C10-F11 -83°,0.2

## CC(=O)c1cocc1C#N

conformer,shape,ΔE (kJ/mol)
1,C1-C2-C4-C5 -179°,0.0
2,C1-C2-C4-C5 0°,4.8

## FC/C=C/C=C\C=C\Oc1ccccc1

conformer,shape,ΔE (kJ/mol)
1,F1-C2-C3-C4 -121°; C3-C4-C5-C6 179°; C5-C6-C7-C8 -179°; C7-C8-O9-C10 156°; C8-O9-C10-C11 -30°,0.0
2,F1-C2-C3-C4 -119°; C3-C4-C5-C6 -179°; C5-C6-C7-C8 179°; C7-C8-O9-C10 1°; C8-O9-C10-C11 -98°,1.0
3,F1-C2-C3-C4 -121°; C3-C4-C5-C6 173°; C5-C6-C7-C8 -41°; C7-C8-O9-C10 151°; C8-O9-C10-C11 -29°,12.5
4,F1-C2-C3-C4 1°; C3-C4-C5-C6 42°; C5-C6-C7-C8 -177°; C7-C8-O9-C10 -154°; C8-O9-C10-C11 29°,14.0
5,F1-C2-C3-C4 -119°; C3-C4-C5-C6 174°; C5-C6-C7-C8 -43°; C7-C8-O9-C10 -2°; C8-O9-C10-C11 -88°,15.4